## Calculated conformers (isolated molecules, atoms numbered as in the SMILES, hydrogens last, ±0.1 kcal/mol)

### C#CCC(=O)Nc1c(N)cccc1/C=N\OC=O

| conformer | shape | ΔE (kcal/mol) |
| --- | --- | --- |
| 1 | C2-C3-C4-O5 -164°; C3-C4-N6-C7 -176°; C4-N6-C7-C8 -53°; C7-C8-N9-H23 174°; C12-C13-C14-N15 -119°; hydrogen bond N9-H···O5 1.92 Å | 0.00 |
| 2 | C2-C3-C4-O5 163°; C3-C4-N6-C7 171°; C4-N6-C7-C8 118°; C7-C8-N9-H23 -24°; C12-C13-C14-N15 123° | 0.34 |

### C#CCC(=O)Nc1c[nH]nn1

| conformer | shape | ΔE (kcal/mol) |
| --- | --- | --- |
| 1 | C2-C3-C4-O5 -179°; C3-C4-N6-C7 180°; C4-N6-C7-C8 0° | 0.00 |
| 2 | C2-C3-C4-O5 -99°; C3-C4-N6-C7 6°; C4-N6-C7-C8 -37° | 6.98 |
| 3 | C2-C3-C4-O5 -121°; C3-C4-N6-C7 9°; C4-N6-C7-C8 -129° | 7.32 |
| 4 | C2-C3-C4-O5 0°; C3-C4-N6-C7 -1°; C4-N6-C7-C8 0° | 9.22 |
| 5 | C2-C3-C4-O5 0°; C3-C4-N6-C7 0°; C4-N6-C7-C8 -179° | 9.44 |

### C#CCC(=O)Nc1ccccc1C[C@H](CCO)Nc1cnon1

| conformer | shape | ΔE (kcal/mol) |
| --- | --- | --- |
| 1 | C2-C3-C4-O5 -39°; C3-C4-N6-C7 176°; C4-N6-C7-C8 -9°; C11-C12-C13-C14 104°; C12-C13-C14-C15 -70°; hydrogen bond N6-H···N23 2.21 Å; hydrogen bond N18-H···O17 1.98 Å | 0.00 |
| 2 | C2-C3-C4-O5 -149°; C3-C4-N6-C7 -178°; C4-N6-C7-C8 -109°; C11-C12-C13-C14 -108°; C12-C13-C14-C15 170° | 2.05 |
| 3 | C2-C3-C4-O5 -171°; C3-C4-N6-C7 -178°; C4-N6-C7-C8 12°; C11-C12-C13-C14 -87°; C12-C13-C14-C15 64° | 3.48 |
| 4 | C2-C3-C4-O5 -136°; C3-C4-N6-C7 -180°; C4-N6-C7-C8 -32°; C11-C12-C13-C14 -69°; C12-C13-C14-C15 -59°; hydrogen bond N6-H···O17 1.91 Å | 3.90 |
| 5 | C2-C3-C4-O5 -173°; C3-C4-N6-C7 179°; C4-N6-C7-C8 -5°; C11-C12-C13-C14 103°; C12-C13-C14-C15 -62° | 5.57 |

### C#CCC(=O)Nc1cnc2c(n1)[C@H]1OCC[C@@H](P(C)C)[C@H]1N2

| conformer | shape | ΔE (kcal/mol) |
| --- | --- | --- |
| 1 | C2-C3-C4-O5 -180°; C3-C4-N6-C7 180°; C4-N6-C7-C8 0°; C16-C17-P18-C19 -59° | 0.00 |
| 2 | C2-C3-C4-O5 -180°; C3-C4-N6-C7 180°; C4-N6-C7-C8 0°; C16-C17-P18-C19 59°; C11 on C13 equatorial; P18 on C17 equatorial; N22 on C21 axial | 1.07 |
| 3 | C2-C3-C4-O5 178°; C3-C4-N6-C7 180°; C4-N6-C7-C8 0°; C16-C17-P18-C19 36° | 1.52 |
| 4 | C2-C3-C4-O5 177°; C3-C4-N6-C7 -180°; C4-N6-C7-C8 -3°; C16-C17-P18-C19 -171° | 2.08 |

### C#CCC(=O)Nc1cnc2c(n1)[C@H]1OCC[C@@H](P(C)C)[C@@H]1N2

| conformer | shape | ΔE (kcal/mol) |
| --- | --- | --- |
| 1 | C2-C3-C4-O5 178°; C3-C4-N6-C7 -180°; C4-N6-C7-C8 -1°; C16-C17-P18-C19 -56°; C11 on C13 equatorial; P18 on C17 equatorial; N22 on C21 equatorial | 0.00 |
| 2 | C2-C3-C4-O5 179°; C3-C4-N6-C7 -180°; C4-N6-C7-C8 0°; C16-C17-P18-C19 36°; C11 on C13 equatorial; P18 on C17 equatorial; N22 on C21 equatorial | 0.46 |
| 3 | C2-C3-C4-O5 -178°; C3-C4-N6-C7 180°; C4-N6-C7-C8 0°; C16-C17-P18-C19 90°; C11 on C13 equatorial; P18 on C17 equatorial; N22 on C21 equatorial | 1.13 |

### C#CCC(=O)c1c(NC(=O)[C@H]2CO2)ccc(C)c1C(=O)O

| conformer | shape | ΔE (kcal/mol) |
| --- | --- | --- |
| 1 | C2-C3-C4-O5 173°; C3-C4-C6-C7 118°; C6-C7-N8-C9 -157°; C7-N8-C9-O10 -1°; N8-C9-C11-C12 -60°; hydrogen bond N8-H···O5 2.06 Å; hydrogen bond N8-H···O13 2.17 Å | 0.00 |
| 2 | C2-C3-C4-O5 -94°; C3-C4-C6-C7 -109°; C6-C7-N8-C9 163°; C7-N8-C9-O10 0°; N8-C9-C11-C12 -58°; hydrogen bond N8-H···O5 2.12 Å; hydrogen bond N8-H···O13 2.15 Å | 0.51 |
| 3 | C2-C3-C4-O5 42°; C3-C4-C6-C7 -127°; C6-C7-N8-C9 165°; C7-N8-C9-O10 -3°; N8-C9-C11-C12 -59°; hydrogen bond N8-H···O5 1.98 Å; hydrogen bond N8-H···O13 2.16 Å | 0.60 |
| 4 | C2-C3-C4-O5 -99°; C3-C4-C6-C7 -117°; C6-C7-N8-C9 156°; C7-N8-C9-O10 0°; N8-C9-C11-C12 -60°; hydrogen bond N8-H···O5 2.07 Å; hydrogen bond N8-H···O13 2.16 Å | 0.69 |
| 5 | C2-C3-C4-O5 -98°; C3-C4-C6-C7 -119°; C6-C7-N8-C9 161°; C7-N8-C9-O10 -1°; N8-C9-C11-C12 -59°; hydrogen bond N8-H···O5 2.05 Å; hydrogen bond N8-H···O13 2.16 Å | 0.69 |